**Bonds broken and formed, calculated (gas phase, 298.15 K, bond dissociation enthalpies in kJ/mol, machine-learned potential, ±2 kJ/mol)**

CC1CCSC1 + OO -> O + CC1CSC(O)C1
Broken: H-C in CC1CCSC1 382, O-O in OO 210
Formed: H-O in O 496, C-O in CC1CSC(O)C1 374
ΔH = 592 - 870 = -278 kJ/mol

CC(C)(N)C1CCCN1 + N -> NN + CC(C)C1CCCN1
Broken: N-C in CC(C)(N)C1CCCN1 364, N-H in N 449
Formed: N-N in NN 274, C-H in CC(C)C1CCCN1 407
ΔH = 813 - 681 = 132 kJ/mol